Distorted molecules, computed positions (Å) and forces (eV/Å, ±0.009). Atoms in the order of the SMILES, hydrogens last

**CNC(=O)Nc1ccc(C(F)(F)F)cc1**

Energy above the relaxed shape: 1.535 eV

atom x y z Fx Fy Fz
C1 0.385 0.594 -4.660 -1.831 0.065 -2.223
N2 0.889 0.565 -3.374 2.166 0.744 0.596
C3 0.157 0.421 -2.300 -4.894 -1.069 2.380
O4 -1.117 0.361 -2.405 3.606 0.298 0.800
N5 0.877 0.270 -1.053 -3.975 -0.549 -4.821
C6 0.364 0.058 0.158 -3.071 -0.880 1.874
C7 -0.995 -0.393 0.398 2.227 0.655 1.492
C8 -1.398 -0.612 1.730 -2.828 -0.028 -4.315
C9 -0.560 -0.410 2.721 2.185 -0.391 6.368
C10 -0.992 -0.744 4.202 0.318 -0.738 -1.983
F11 -2.282 -0.593 4.419 -0.750 0.248 -0.026
F12 -0.731 -2.056 4.486 0.202 0.830 0.031
F13 -0.349 0.019 5.070 0.325 -0.045 0.413
C14 0.770 -0.035 2.628 -0.325 0.881 -4.616
C15 1.173 0.282 1.223 1.451 -0.590 5.159
H16 -0.003 -0.372 -4.942 -0.330 -0.354 -0.224
H17 1.124 0.864 -5.378 0.964 0.063 -0.244
H18 -0.398 1.327 -4.838 -0.196 -0.041 0.562
H19 1.836 0.309 -3.331 1.194 -0.154 0.359
H20 1.751 0.581 -1.127 4.159 1.377 0.066
H21 -1.641 -0.449 -0.417 -0.953 -0.278 -1.014
H22 -2.466 -0.848 1.887 0.848 -0.024 0.114
H23 1.441 0.089 3.460 -0.046 0.032 -0.033
H24 2.216 0.618 1.189 -0.447 -0.050 -0.713

Bond to hydrogen, length, relaxed length, force on H away from its neighbour:
C1–H16 1.079 1.091 0.494
C1–H17 1.065 1.087 0.849
C1–H18 1.087 1.085 0.022
N2–H19 0.982 1.004 1.207
N5–H20 0.931 1.005 4.361
C7–H21 1.041 1.076 1.400
C8–H22 1.105 1.080 -0.798
C14–H23 1.076 1.081 -0.051
C15–H24 1.096 1.082 -0.418

**COC[C@H](CC=O)[S@@](C)=O**

Energy above the relaxed shape: 6.483 eV

atom x y z Fx Fy Fz
C1 -0.683 0.021 -2.650 -5.448 4.716 -0.545
O2 -0.355 0.319 -1.340 1.678 -3.876 -0.224
C3 -0.359 -1.219 -0.709 -9.606 15.600 8.403
C4 0.173 -0.693 0.610 1.738 -6.151 3.261
C5 -0.334 0.419 1.367 -4.562 3.592 0.295
C6 -1.960 0.079 1.728 1.499 -0.673 1.405
O7 -2.518 -1.018 1.658 1.342 2.485 -0.379
S8 2.101 -0.682 0.785 -2.270 -4.655 4.204
C9 2.319 0.819 0.158 1.871 3.830 -2.278
O10 2.293 -0.693 2.360 -0.182 0.633 -3.698
H11 -0.800 1.049 -3.135 0.982 -1.139 -0.056
H12 -1.896 -0.065 -2.543 2.483 -1.398 -1.136
H13 -0.110 -0.628 -3.276 0.232 -0.778 0.078
H14 -1.407 -1.217 -0.552 -0.781 -1.794 -0.685
H15 0.271 -1.684 -1.063 10.190 -9.127 -7.285
H16 -0.182 -1.732 1.327 1.580 2.595 -1.424
H17 -0.531 1.383 0.740 0.513 -1.607 0.670
H18 0.197 0.869 2.299 -0.733 -1.716 -1.331
H19 -2.421 0.975 2.246 -0.070 -0.767 -0.698
H20 2.170 0.790 -0.992 -0.767 0.103 1.961
H21 1.695 1.588 0.777 1.747 -0.868 -1.531
H22 3.466 0.860 0.095 -1.433 0.992 0.992

Bond to hydrogen, length, relaxed length, force on H away from its neighbour:
C1–H11 1.143 1.085 -1.101
C1–H12 1.221 1.093 -2.468
C1–H13 1.068 1.094 0.551
C3–H14 1.060 1.095 0.668
C3–H15 0.859 1.097 15.411
C4–H16 1.311 1.093 -3.262
C5–H17 1.167 1.092 -1.774
C5–H18 1.163 1.096 -2.065
C6–H19 1.133 1.103 -0.897
C9–H20 1.160 1.087 -1.848
C9–H21 1.168 1.087 -2.316
C9–H22 1.149 1.087 -1.449